Bond lengths and angles, calculated (gas phase, atoms numbered as in the SMILES, hydrogens last)

**C=C/C=C(\C(=O)CC(C)=O)C(F)(F)F**

| bond | length (Å) |
| --- | --- |
| C1=C2 | 1.340 |
| C2-C3 | 1.449 |
| C3=C4 | 1.346 |
| C4-C5 | 1.496 |
| C5=O6 | 1.212 |
| C5-C7 | 1.513 |
| C7-C8 | 1.521 |
| C8-C9 | 1.502 |
| C8=O10 | 1.210 |
| C4-C11 | 1.499 |
| C11-F12 | 1.348 |
| C11-F13 | 1.344 |
| C11-F14 | 1.331 |

| angle | value (degrees) |
| --- | --- |
| C1-C2-C3 | 120.3 |
| C2-C3-C4 | 127.1 |
| C3-C4-C5 | 123.3 |
| C3-C4-C11 | 119.1 |
| C5-C4-C11 | 117.6 |
| C4-C5-O6 | 121.0 |
| C4-C5-C7 | 118.4 |
| O6-C5-C7 | 120.6 |
| C5-C7-C8 | 110.9 |
| C7-C8-C9 | 116.2 |
| C7-C8-O10 | 120.9 |
| C9-C8-O10 | 122.9 |
| C4-C11-F12 | 112.2 |
| C4-C11-F13 | 111.1 |

**COC(=O)C/N=C/CN**

| bond | length (Å) |
| --- | --- |
| C1-O2 | 1.433 |
| O2-C3 | 1.341 |
| C3=O4 | 1.202 |
| C3-C5 | 1.515 |
| C5-N6 | 1.445 |
| N6=C7 | 1.267 |
| C7-C8 | 1.503 |
| C8-N9 | 1.449 |

| angle | value (degrees) |
| --- | --- |
| C1-O2-C3 | 114.3 |
| O2-C3-O4 | 124.1 |
| O2-C3-C5 | 110.9 |
| O4-C3-C5 | 125.0 |
| C3-C5-N6 | 110.2 |
| C5-N6-C7 | 116.8 |
| N6-C7-C8 | 121.8 |
| C7-C8-N9 | 116.5 |

**COC(=O)C/N=C\CN**

| bond | length (Å) |
| --- | --- |
| C1-O2 | 1.433 |
| O2-C3 | 1.339 |
| C3=O4 | 1.204 |
| C3-C5 | 1.514 |
| C5-N6 | 1.450 |
| N6=C7 | 1.271 |
| C7-C8 | 1.504 |
| C8-N9 | 1.460 |

| angle | value (degrees) |
| --- | --- |
| C1-O2-C3 | 114.5 |
| O2-C3-O4 | 123.7 |
| O2-C3-C5 | 110.6 |
| O4-C3-C5 | 125.7 |
| C3-C5-N6 | 112.4 |
| C5-N6-C7 | 119.3 |
| N6-C7-C8 | 129.9 |
| C7-C8-N9 | 107.6 |

**C#C/C=C/C(=O)OCCO**

| bond | length (Å) |
| --- | --- |
| C1#C2 | 1.207 |
| C2-C3 | 1.420 |
| C3=C4 | 1.340 |
| C4-C5 | 1.476 |
| C5=O6 | 1.212 |
| C5-O7 | 1.334 |
| O7-C8 | 1.446 |
| C8-C9 | 1.519 |
| C9-O10 | 1.407 |

| angle | value (degrees) |
| --- | --- |
| C1-C2-C3 | 178.6 |
| C2-C3-C4 | 123.4 |
| C3-C4-C5 | 119.5 |
| C4-C5-O6 | 124.7 |
| C4-C5-O7 | 111.0 |
| O6-C5-O7 | 124.3 |
| C5-O7-C8 | 117.1 |
| O7-C8-C9 | 113.9 |
| C8-C9-O10 | 114.3 |

**C#C/C=C\C(=O)OCCO**

| bond | length (Å) |
| --- | --- |
| C1#C2 | 1.208 |
| C2-C3 | 1.423 |
| C3=C4 | 1.343 |
| C4-C5 | 1.478 |
| C5=O6 | 1.206 |
| C5-O7 | 1.337 |
| O7-C8 | 1.437 |
| C8-C9 | 1.507 |
| C9-O10 | 1.412 |

| angle | value (degrees) |
| --- | --- |
| C1-C2-C3 | 173.8 |
| C2-C3-C4 | 128.2 |
| C3-C4-C5 | 127.4 |
| C4-C5-O6 | 122.9 |
| C4-C5-O7 | 113.0 |
| O6-C5-O7 | 124.1 |
| C5-O7-C8 | 116.1 |
| O7-C8-C9 | 105.0 |
| C8-C9-O10 | 111.5 |